**Proton affinities, computed (gas phase, 298.15 K, from a machine-learned potential, ±2 kJ/mol)**

**CS(=O)(=O)CSCCO**

ion formed: atom | proton affinity (kJ/mol)
- CS(=O)(=[OH+])CSCCO: O | 868.0
- CS(=O)(=O)CSCC[OH2+]: O | 865.5
- CS(=O)(=O)C[SH+]CCO: S | 821.3

**CS(=O)(=O)CSCCl**

- CS(=O)(=[OH+])CSCCl: O | 806.1
- CS(=O)(=O)C[SH+]CCl: S | 776.1

**CS(=O)(=O)CSCS**

- CS(=O)(=[OH+])CSCS: O | 830.2
- CS(=O)(=O)CSC[SH2+]: S | 817.2
- CS(=O)(=O)C[SH+]CS: S | 801.2

**CS(=O)CSCB(O)O**

- CS(=[OH+])CSCB(O)O: O | 907.2
- CS(=O)C[SH+]CB(O)O: S | 826.7
- CS(=O)CSCB(O)[OH2+]: O | 795.7